## Bond strengths of CC#CC=N, computed (gas phase, 298.15 K, machine-learned potential, ±0.017 eV)

bond: radicals formed, bond dissociation enthalpy (eV)
C-H: [CH2]C#CC=N + hydrogen atom ([H]), 3.867
N-H: CC#CC=[N] + hydrogen atom ([H]), 3.991
C-H: CC#C[C]=N + hydrogen atom ([H]), 4.023
C-C: [C]#CC + [CH]=N, 5.336
C-C: methyl radical ([CH3]) + [C]#CC=N, 5.484